Computed conformers (gas phase, atoms numbered as in the SMILES, hydrogens last, ±0.004 eV)

CS(=O)(=O)CC(=O)/C=C/CC(=O)O

conformer,shape,ΔE (eV)
1,C1-S2-C5-C6 64°; S2-C5-C6-O7 -87°; C5-C6-C8-C9 -8°; C8-C9-C10-C11 -129°; C9-C10-C11-O12 -6°,0.000
2,C1-S2-C5-C6 -64°; S2-C5-C6-O7 86°; C5-C6-C8-C9 9°; C8-C9-C10-C11 120°; C9-C10-C11-O12 -133°,0.033
3,C1-S2-C5-C6 -65°; S2-C5-C6-O7 94°; C5-C6-C8-C9 -168°; C8-C9-C10-C11 -129°; C9-C10-C11-O12 -7°,0.041
4,C1-S2-C5-C6 65°; S2-C5-C6-O7 -87°; C5-C6-C8-C9 -7°; C8-C9-C10-C11 119°; C9-C10-C11-O12 -124°,0.043
5,C1-S2-C5-C6 61°; S2-C5-C6-O7 -100°; C5-C6-C8-C9 178°; C8-C9-C10-C11 -130°; C9-C10-C11-O12 -10°,0.048

CS(=O)(=O)CC(=O)/C=C\CC(=O)O

conformer,shape,ΔE (eV)
1,C1-S2-C5-C6 51°; S2-C5-C6-O7 -112°; C5-C6-C8-C9 -171°; C8-C9-C10-C11 62°; C9-C10-C11-O12 11°,0.000
2,C1-S2-C5-C6 66°; S2-C5-C6-O7 -91°; C5-C6-C8-C9 170°; C8-C9-C10-C11 -168°; C9-C10-C11-O12 -3°,0.021
3,C1-S2-C5-C6 -65°; S2-C5-C6-O7 95°; C5-C6-C8-C9 -154°; C8-C9-C10-C11 -95°; C9-C10-C11-O12 -102°; hydrogen bond O13-H···O7 1.79 Å,0.045
4,C1-S2-C5-C6 66°; S2-C5-C6-O7 -92°; C5-C6-C8-C9 157°; C8-C9-C10-C11 -58°; C9-C10-C11-O12 -5°,0.058
5,C1-S2-C5-C6 71°; S2-C5-C6-O7 -82°; C5-C6-C8-C9 -153°; C8-C9-C10-C11 -95°; C9-C10-C11-O12 -102°; hydrogen bond O13-H···O7 1.80 Å,0.067

O=C(O)[C@H]1C[C@H]1C#CN1CCCSCC1

conformer,shape,ΔE (eV)
1,O1-C2-O3-H16 1°; O1-C2-C4-C5 -14°,0.000
2,O1-C2-O3-H16 0°; O1-C2-C4-C5 -11°,0.076
3,O1-C2-O3-H16 168°; O1-C2-C4-C5 126°,0.096
4,O1-C2-O3-H16 0°; O1-C2-C4-C5 -15°,0.104
5,O1-C2-O3-H16 0°; O1-C2-C4-C5 -15°,0.169

O=C(O)[C@H]1C[C@@H]1C#CN1CCCSCC1

conformer,shape,ΔE (eV)
1,O1-C2-O3-H16 0°; O1-C2-C4-C5 -30°,0.000
2,O1-C2-O3-H16 0°; O1-C2-C4-C5 -30°,0.003
3,O1-C2-O3-H16 0°; O1-C2-C4-C5 -29°,0.022
4,O1-C2-O3-H16 0°; O1-C2-C4-C5 -30°,0.066
5,O1-C2-O3-H16 0°; O1-C2-C4-C5 148°,0.076

COCCBBr

conformer,shape,ΔE (eV)
1,C1-O2-C3-C4 180°; O2-C3-C4-B5 -180°; C3-C4-B5-Br6 1°,0.000
2,C1-O2-C3-C4 178°; O2-C3-C4-B5 -58°; C3-C4-B5-Br6 146°,0.005
3,C1-O2-C3-C4 -174°; O2-C3-C4-B5 65°; C3-C4-B5-Br6 25°,0.007
4,C1-O2-C3-C4 176°; O2-C3-C4-B5 -53°; C3-C4-B5-Br6 -57°,0.014
5,C1-O2-C3-C4 180°; O2-C3-C4-B5 180°; C3-C4-B5-Br6 179°,0.040

CS(=O)(=O)c1ccc(Cc2ccccc2)cn1

conformer,shape,ΔE (eV)
1,C1-S2-C5-C6 136°; C7-C8-C9-C10 61°; C8-C9-C10-C11 -115°,0.000
2,C1-S2-C5-C6 -133°; C7-C8-C9-C10 -19°; C8-C9-C10-C11 -76°,0.002
3,C1-S2-C5-C6 132°; C7-C8-C9-C10 -66°; C8-C9-C10-C11 -72°,0.003
4,C1-S2-C5-C6 -133°; C7-C8-C9-C10 123°; C8-C9-C10-C11 -54°,0.011
5,C1-S2-C5-C6 -135°; C7-C8-C9-C10 -129°; C8-C9-C10-C11 -122°,0.014